Computed bond dissociation enthalpies (gas phase, 298.15 K, machine-learned potential, ±3 kJ/mol)

**FC(F)(F)OCc1c[nH]cn1**

bond: radicals formed, bond dissociation enthalpy (kJ/mol)
C-F: [F] + F[C](F)OCc1c[nH]cn1, 536.3
C-H: FC(F)(F)OCc1[c][nH]cn1 + [H], 509.7
C-H: FC(F)(F)OCc1c[nH][c]n1 + [H], 491.2
C-C: [CH2]OC(F)(F)F + [c]1c[nH]cn1, 456.8
C-O: F[C](F)F + [O]Cc1c[nH]cn1, 436.4
N-H: FC(F)(F)OCC1=C[N]C=N1 + [H], 403.4
C-H: FC(F)(F)O[CH]c1c[nH]cn1 + [H], 373.8
C-O: [O]C(F)(F)F + [CH2]c1c[nH]cn1, 365.0

**FC(F)(F)Oc1c(Cl)ccc2nscc12**

C-F: [F] + F[C](F)Oc1c(Cl)ccc2nscc12, 533.3
C-H: FC(F)(F)Oc1c(Cl)ccc2ns[c]c12 + [H], 497.1
C-H: FC(F)(F)Oc1c(Cl)c[c]c2nscc12 + [H], 484.0
C-H: FC(F)(F)Oc1c(Cl)[c]cc2nscc12 + [H], 479.7
C-O: [O]C(F)(F)F + Clc1[c]c2csnc2cc1, 457.7
C-Cl: FC(F)(F)Oc1[c]ccc2nscc12 + [Cl], 400.2
C-O: F[C](F)F + [O]c1c(Cl)ccc2nscc12, 293.8

**FC(F)(F)Oc1ccc(C(F)(F)F)c(CNc2ncns2)c1**

C-F: [F] + F[C](F)Oc1ccc(C(F)(F)F)c(CNc2ncns2)c1, 530.5
C-F: F[C](F)c1ccc(OC(F)(F)F)cc1CNc1ncns1 + [F], 503.9
C-H: FC(F)(F)Oc1[c]cc(C(F)(F)F)c(CNc2ncns2)c1 + [H], 485.6
C-H: FC(F)(F)Oc1[c]c(CNc2ncns2)c(C(F)(F)F)cc1 + [H], 480.4
C-H: FC(F)(F)Oc1c[c]c(C(F)(F)F)c(CNc2ncns2)c1 + [H], 478.6
C-H: FC(F)(F)Oc1ccc(C(F)(F)F)c(CNc2n[c]ns2)c1 + [H], 470.7
C-C: FC(F)(F)Oc1cc[c]c(CNc2ncns2)c1 + F[C](F)F, 461.5
C-O: [O]C(F)(F)F + FC(F)(F)c1cc[c]cc1CNc1ncns1, 461.2
C-N: [NH]Cc1cc(OC(F)(F)F)ccc1C(F)(F)F + [c]1ncns1, 456.2
C-C: FC(F)(F)Oc1c[c]c(C(F)(F)F)cc1 + [CH2]Nc1ncns1, 405.4
N-H: FC(F)(F)Oc1ccc(C(F)(F)F)c(C[N]c2ncns2)c1 + [H], 391.4
C-O: F[C](F)F + [O]c1ccc(C(F)(F)F)c(CNc2ncns2)c1, 351.9
C-H: FC(F)(F)Oc1ccc(C(F)(F)F)c([CH]Nc2ncns2)c1 + [H], 348.7
C-N: [CH2]c1cc(OC(F)(F)F)ccc1C(F)(F)F + [NH]c1ncns1, 277.5